Conformers (calculated, gas phase, atoms numbered as in the SMILES, hydrogens last, machine-learned potential, ±0.1 kcal/mol):

**N#C/C=C\C=O**

| conformer | shape | energy above the lowest (kcal/mol) |
| --- | --- | --- |
| 1 | C3-C4-C5-O6 -180° | 0.00 |
| 2 | C3-C4-C5-O6 0° | 3.27 |

**C=Cn1c(C(=O)OC(F)(F)F)cc(S(N)(=O)=O)c1O**

| conformer | shape | energy above the lowest (kcal/mol) |
| --- | --- | --- |
| 1 | C1-C2-N3-C4 -178°; N3-C4-C5-O6 1°; C4-C5-O7-C8 179°; C5-O7-C8-F9 62°; C12-C13-S14-N15 65°; hydrogen bond O19-H···O16 1.79 Å | 0.00 |
| 2 | C1-C2-N3-C4 30°; N3-C4-C5-O6 6°; C4-C5-O7-C8 -175°; C5-O7-C8-F9 60°; C12-C13-S14-N15 64°; hydrogen bond O19-H···O16 1.82 Å | 2.13 |
| 3 | C1-C2-N3-C4 145°; N3-C4-C5-O6 179°; C4-C5-O7-C8 -180°; C5-O7-C8-F9 62°; C12-C13-S14-N15 71°; hydrogen bond O19-H···O17 1.80 Å | 3.22 |
| 4 | C1-C2-N3-C4 -178°; N3-C4-C5-O6 0°; C4-C5-O7-C8 179°; C5-O7-C8-F9 62°; C12-C13-S14-N15 -180° | 4.15 |

**N#Cc1ccc([C@@H]2CC=CC(=O)C2)cc1**

| conformer | shape | energy above the lowest (kcal/mol) |
| --- | --- | --- |
| 1 | C5-C6-C7-C8 64° | 0.00 |
| 2 | C5-C6-C7-C8 -165° | 1.56 |

**CCC(=O)C(=O)CBr**

| conformer | shape | energy above the lowest (kcal/mol) |
| --- | --- | --- |
| 1 | C1-C2-C3-O4 1°; C2-C3-C5-O6 -22°; C3-C5-C7-Br8 -75° | 0.00 |
| 2 | C1-C2-C3-O4 -108°; C2-C3-C5-O6 26°; C3-C5-C7-Br8 75° | 0.54 |
| 3 | C1-C2-C3-O4 -1°; C2-C3-C5-O6 1°; C3-C5-C7-Br8 -180° | 0.92 |
| 4 | C1-C2-C3-O4 90°; C2-C3-C5-O6 15°; C3-C5-C7-Br8 76° | 1.16 |